A distorted molecule, calculated positions (Å) and forces (eV/Å, ±0.009). Atoms in the order of the SMILES, hydrogens last

## C=C[C@@H](CC(=O)O)S/C=C/O

Energy above the relaxed shape: 0.325 eV

21
positions, forces
C -2.239 -0.659 -2.057 -0.017 0.004 0.008
C -1.507 -0.284 -1.009 -0.005 0.001 0.000
C -0.016 -0.331 -0.974 -0.041 0.032 0.033
C 0.567 1.073 -0.799 -0.004 0.056 0.001
C 2.059 1.061 -0.621 -0.014 -0.004 0.021
O 2.649 1.446 0.354 0.005 0.005 0.002
O 2.686 0.562 -1.704 -0.002 -0.011 -0.020
S 0.581 -1.479 0.325 -0.031 -0.833 -0.890
C 0.222 -0.634 1.760 4.394 3.938 -0.146
C -0.715 -0.884 2.603 -2.756 -1.436 1.507
O -0.978 -0.314 3.802 0.197 0.069 -0.181
H -1.776 -1.033 -2.960 0.007 -0.003 -0.007
H -3.318 -0.608 -2.034 0.013 0.000 -0.002
H -1.990 0.086 -0.110 0.001 -0.007 -0.006
H 0.366 -0.773 -1.894 0.022 -0.023 0.012
H 0.133 1.555 0.074 0.008 0.004 -0.003
H 0.317 1.666 -1.681 0.004 -0.016 0.019
H 3.628 0.554 -1.494 0.010 0.000 0.000
H 0.995 0.231 2.043 -1.606 -1.753 -0.569
H -1.416 -1.670 2.364 -0.246 -0.075 0.229
H -0.314 0.357 3.984 0.063 0.050 -0.012

Bond to hydrogen, length, relaxed length, force on H away from its neighbour:
C1–H12 1.082 1.082 0.010
C1–H13 1.080 1.080 -0.013
C2–H14 1.086 1.086 -0.008
C3–H15 1.090 1.090 0.007
C4–H16 1.088 1.088 -0.004
C4–H17 1.092 1.092 -0.025
O7–H18 0.965 0.965 0.010
C9–H19 1.194 1.085 -2.444
C10–H20 1.080 1.080 0.164
O11–H21 0.961 0.961 0.076